Geometry (calculated, isolated molecules, Å, at the energy minimum)

18
C6H4F3NO3S
C -0.2076 1.1881 -0.5906
O 3.7560 0.3414 0.1240
H -1.9094 -3.3119 1.3858
F -1.9784 1.5621 -2.0694
C -1.2295 2.1277 -1.1200
O 2.9402 -1.4950 0.9709
C 1.1366 1.2511 -0.5139
O -0.6888 0.0188 -0.0596
H -2.1259 -1.5602 1.5864
S 0.1415 -2.2376 1.0934
F -2.0636 2.5456 -0.1641
C 0.3758 -0.6931 0.3706
H 1.7856 2.0404 -0.8452
C -1.6579 -2.3334 0.9855
H -1.9892 -2.2647 -0.0457
F -0.6285 3.1940 -1.6417
N 2.8303 -0.4010 0.4221
C 1.5128 0.0278 0.1116

Structure: CSc1oc(C(F)(F)F)cc1[N+](=O)[O-]

31
C15H13BrN2
H -1.2459 -3.2974 0.9603
H 1.4714 -0.2982 -0.6200
H 2.1406 -2.6180 -0.1625
C 1.2876 -0.7293 0.3688
C 0.0841 1.4284 0.8599
C -1.1265 -3.1779 -0.1083
C 1.1333 3.5127 1.4811
H 1.7454 1.6002 2.2127
C 0.0235 -0.0687 0.8957
C -0.8170 2.1284 0.0612
H 1.8837 4.0601 2.0324
H -0.9113 -2.8297 -3.8761
H 2.1333 -0.4558 1.0012
N 0.3690 6.7879 0.4925
H -1.5759 1.5884 -0.4889
C 1.1988 -2.2524 0.2485
Br -0.3371 -0.6713 2.7344
C 0.0620 -2.6821 -0.6355
H 1.0347 -2.1820 -2.4958
C 1.0571 2.1334 1.5714
N -2.1012 -3.3910 -2.2969
C -0.9561 -2.9183 -2.7981
H -0.8440 -0.4148 0.3389
C -2.1657 -3.5139 -0.9697
H -3.0961 -3.8999 -0.5731
H 1.0815 -2.6905 1.2392
H -1.4489 4.0538 -0.6585
C 0.2284 4.2055 0.6714
C 0.3055 5.6344 0.5734
C 0.1357 -2.5542 -2.0213
C -0.7502 3.5120 -0.0383

Structure: N#Cc1ccc([C@H](Br)CCc2ccncc2)cc1

31
C11H14N4O2
H 1.3094 3.1591 1.9865
H 1.0073 -2.5482 2.2153
H 0.8291 -5.6178 -0.9965
O 0.0831 -0.2228 -3.1758
H -0.3558 1.1270 -1.8114
H -1.3857 2.7152 2.6886
H -0.2024 -4.3288 -1.6559
H 2.3592 1.7370 1.8696
N 0.8166 -0.6261 1.4729
H 0.8590 1.6282 2.7667
N -2.8277 2.8377 1.0977
C 1.3252 2.0738 1.8911
H -3.5930 2.6704 -0.8899
C 0.8785 -1.9461 1.3260
C 0.6620 0.1493 0.4012
C -0.8197 2.1253 0.6088
C -2.7581 2.5485 -0.2227
H 1.0993 2.1178 -0.2398
C -1.5921 2.5723 1.6448
H 0.5356 -2.1923 -2.0403
C 0.7913 -2.5638 0.0815
H 0.7851 0.0391 -3.7749
C 0.6047 1.6525 0.6181
N 0.4159 0.4803 -1.9818
N -1.5643 2.1183 -0.5556
H -3.6303 3.1887 1.5856
C 0.7577 -4.5525 -1.1876
C 0.5502 -0.3974 -0.8872
C 0.6250 -1.7770 -1.0511
O 0.8704 -3.9207 0.0724
H 1.5645 -4.2471 -1.8563

Structure: COc1cnc([C@H](C)c2c[nH]cn2)c(NO)c1

15
C4H7F2NO
O 0.9459 -0.1205 -0.0507
C 0.0511 0.6200 -0.8140
C 0.0568 -0.2381 2.1869
N -0.7855 -0.1571 -1.7098
H 0.9366 0.2554 2.5959
H -1.6839 0.2952 -1.8263
H 1.0148 -1.7808 1.1013
H 0.0349 1.5970 -2.7817
H 1.1311 0.1297 -2.6530
H -0.6081 -1.3764 0.5040
F -0.4166 -1.1213 3.1027
F -0.9048 0.7103 2.0084
C 0.3248 -0.9660 0.8937
C 0.2995 0.6909 -2.2560
H -0.3965 1.4617 -0.3015

Structure: FC(F)CO[C@H]1CN1

24
C10H11NOS
O 3.7889 -0.2611 -0.3250
C -2.8319 1.1685 -0.1758
S -1.2924 -2.4718 0.8274
C 0.7958 1.5753 -1.2367
C -2.7064 -0.1521 0.2875
C -0.4077 -0.1281 -0.3139
C -1.7476 1.8536 -0.6968
H 3.4640 1.2461 -1.7353
H 3.7103 0.3362 0.4223
H -0.5584 -3.0751 2.9946
H 1.2407 -1.4455 -0.2586
H 0.1986 -1.5490 2.4966
H -1.4931 -1.5658 3.0534
H 3.1532 -0.4218 -2.2181
C -1.4912 -0.8200 0.2357
H -1.8566 2.8724 -1.0425
C 1.6101 0.4883 -1.0634
N 0.8825 -0.5398 -0.5051
H -3.5652 -0.6666 0.6958
C -0.7292 -2.1159 2.5107
H -3.7959 1.6537 -0.1188
C -0.5092 1.2040 -0.7730
H 1.0947 2.5206 -1.6572
C 3.0460 0.2938 -1.4036

Structure: CSc1cccc2cc(CO)[nH]c12

37
C11H14N5O5PS
P 1.3584 1.4279 -0.1360
H 3.1974 -0.9970 -3.4412
C -3.4798 -0.2225 -1.8537
H -6.5090 -0.3734 2.6033
O -6.5630 -0.3175 1.6422
N 2.7479 -1.2358 1.7961
N 2.4090 -0.6657 -2.9153
H -4.2673 -0.1498 -2.5893
H -1.8669 -0.1866 -3.2464
H 3.8105 1.3002 -0.5014
N -4.3534 -0.4221 2.1585
N -5.1295 -0.2668 -0.1034
S 2.9840 0.2787 2.3656
H 3.2531 -1.4048 0.9259
C 2.9985 1.9859 -0.7237
C 2.4590 -0.7713 -1.5750
O 2.7864 0.2127 3.7791
H 3.2034 2.9416 -0.2422
H 1.5330 -0.4907 -3.3707
C -5.3075 -0.3347 1.1898
H 2.9247 2.1583 -1.7970
C -1.4434 -0.4164 0.1008
C 1.6126 1.1775 1.6792
O 0.1237 -0.3642 -1.7467
H -0.7112 -0.5017 0.8880
H 1.7270 2.1795 2.1005
N -3.1062 -0.4483 1.8015
H 2.9214 -1.9105 2.5273
C -2.8091 -0.3866 0.4787
C -1.1347 -0.3423 -1.2291
O 3.4514 -1.1481 -0.9694
O 4.1778 0.8493 1.8260
C 1.2183 -0.3276 -0.8288
C -3.8352 -0.2923 -0.4822
H 1.0718 -1.0380 -0.0153
C -2.1634 -0.2442 -2.2086
H 0.7099 0.7474 2.1126

Structure: C[P@](CS(N)(=O)=O)[C@@H](Oc1ccc2nc(O)nnc2c1)C(N)=O